Bond dissociation enthalpies, computed (isolated molecules, 298.15 K, ±0.02 eV)

**CCC1CC(C#N)CO1**

{"bond": "C-C", "radicals_formed": "methyl radical, [CH3] + [CH2]C1CC(C#N)CO1", "bond_dissociation_enthalpy_ev": 3.969}
{"bond": "C-C", "radicals_formed": "ethyl radical, [CH2]C + N#CC1C[CH]OC1", "bond_dissociation_enthalpy_ev": 3.740}
{"bond": "C-C", "radicals_formed": "CCC1C[CH]CO1 + [C]#N", "bond_dissociation_enthalpy_ev": 5.118}
{"bond": "C-H", "radicals_formed": "[CH2]CC1CC(C#N)CO1 + hydrogen atom, [H]", "bond_dissociation_enthalpy_ev": 4.417}
{"bond": "C-H", "radicals_formed": "C[CH]C1CC(C#N)CO1 + hydrogen atom, [H]", "bond_dissociation_enthalpy_ev": 4.339}
{"bond": "C-H", "radicals_formed": "CC[C]1CC(C#N)CO1 + hydrogen atom, [H]", "bond_dissociation_enthalpy_ev": 4.075}
{"bond": "C-H", "radicals_formed": "CCC1[CH]C(C#N)CO1 + hydrogen atom, [H]", "bond_dissociation_enthalpy_ev": 4.320}
{"bond": "C-H", "radicals_formed": "CCC1C[C](C#N)CO1 + hydrogen atom, [H]", "bond_dissociation_enthalpy_ev": 3.888}
{"bond": "C-H", "radicals_formed": "CCC1CC(C#N)[CH]O1 + hydrogen atom, [H]", "bond_dissociation_enthalpy_ev": 4.118}

**C[SiH2]OCBr**

{"bond": "C-Si", "radicals_formed": "methyl radical, [CH3] + [SiH2]OCBr", "bond_dissociation_enthalpy_ev": 4.033}
{"bond": "O-Si", "radicals_formed": "C[SiH2] + [O]CBr", "bond_dissociation_enthalpy_ev": 4.989}
{"bond": "C-O", "radicals_formed": "C[SiH2][O] + [CH2]Br", "bond_dissociation_enthalpy_ev": 4.187}
{"bond": "C-Br", "radicals_formed": "[CH2]O[SiH2]C + bromine atom, [Br]", "bond_dissociation_enthalpy_ev": 2.979}
{"bond": "C-H", "radicals_formed": "[CH2][SiH2]OCBr + hydrogen atom, [H]", "bond_dissociation_enthalpy_ev": 4.417}
{"bond": "Si-H", "radicals_formed": "C[SiH]OCBr + hydrogen atom, [H]", "bond_dissociation_enthalpy_ev": 4.107}
{"bond": "C-H", "radicals_formed": "C[SiH2]O[CH]Br + hydrogen atom, [H]", "bond_dissociation_enthalpy_ev": 4.164}

**O=C(O)C=CO**

{"bond": "C-O", "radicals_formed": "O=[C]C=CO + hydroxyl radical, [OH]", "bond_dissociation_enthalpy_ev": 4.862}
{"bond": "C-C", "radicals_formed": "O=[C]O + [CH]=CO", "bond_dissociation_enthalpy_ev": 4.987}
{"bond": "C-O", "radicals_formed": "[CH]=CC(=O)O + hydroxyl radical, [OH]", "bond_dissociation_enthalpy_ev": 5.195}
{"bond": "O-H", "radicals_formed": "[O]C(=O)C=CO + hydrogen atom, [H]", "bond_dissociation_enthalpy_ev": 4.909}
{"bond": "C-H", "radicals_formed": "O=C(O)[C]=CO + hydrogen atom, [H]", "bond_dissociation_enthalpy_ev": 5.107}
{"bond": "C-H", "radicals_formed": "O=C(O)C=[C]O + hydrogen atom, [H]", "bond_dissociation_enthalpy_ev": 4.790}
{"bond": "O-H", "radicals_formed": "[O]C=CC(=O)O + hydrogen atom, [H]", "bond_dissociation_enthalpy_ev": 4.123}

**C1CCC2ONCC2C1**

{"bond": "C-H", "radicals_formed": "[CH]1CCC2ONCC2C1 + hydrogen atom, [H]", "bond_dissociation_enthalpy_ev": 4.246}
{"bond": "C-H", "radicals_formed": "[CH]1CCC2CNOC2C1 + hydrogen atom, [H]", "bond_dissociation_enthalpy_ev": 4.320}
{"bond": "C-H", "radicals_formed": "[CH]1CCCC2CNOC12 + hydrogen atom, [H]", "bond_dissociation_enthalpy_ev": 4.270}
{"bond": "C-H", "radicals_formed": "C1CCC2CNO[C]2C1 + hydrogen atom, [H]", "bond_dissociation_enthalpy_ev": 4.064}
{"bond": "N-H", "radicals_formed": "C1CCC2O[N]CC2C1 + hydrogen atom, [H]", "bond_dissociation_enthalpy_ev": 3.346}
{"bond": "C-H", "radicals_formed": "[CH]1NOC2CCCCC12 + hydrogen atom, [H]", "bond_dissociation_enthalpy_ev": 4.070}
{"bond": "C-H", "radicals_formed": "C1CCC2ONC[C]2C1 + hydrogen atom, [H]", "bond_dissociation_enthalpy_ev": 4.193}
{"bond": "C-H", "radicals_formed": "[CH]1CCCC2ONCC12 + hydrogen atom, [H]", "bond_dissociation_enthalpy_ev": 4.279}

**OCNCC(F)(F)F**

{"bond": "C-O", "radicals_formed": "hydroxyl radical, [OH] + [CH2]NCC(F)(F)F", "bond_dissociation_enthalpy_ev": 3.999}
{"bond": "C-N", "radicals_formed": "[CH2]O + [NH]CC(F)(F)F", "bond_dissociation_enthalpy_ev": 3.735}
{"bond": "C-N", "radicals_formed": "[NH]CO + [CH2]C(F)(F)F", "bond_dissociation_enthalpy_ev": 3.707}
{"bond": "C-C", "radicals_formed": "[CH2]NCO + F[C](F)F", "bond_dissociation_enthalpy_ev": 3.993}
{"bond": "C-F", "radicals_formed": "OCNC[C](F)F + fluorine atom, [F]", "bond_dissociation_enthalpy_ev": 5.557}
{"bond": "O-H", "radicals_formed": "[O]CNCC(F)(F)F + hydrogen atom, [H]", "bond_dissociation_enthalpy_ev": 4.583}
{"bond": "C-H", "radicals_formed": "O[CH]NCC(F)(F)F + hydrogen atom, [H]", "bond_dissociation_enthalpy_ev": 4.157}
{"bond": "N-H", "radicals_formed": "OC[N]CC(F)(F)F + hydrogen atom, [H]", "bond_dissociation_enthalpy_ev": 4.243}
{"bond": "C-H", "radicals_formed": "OCN[CH]C(F)(F)F + hydrogen atom, [H]", "bond_dissociation_enthalpy_ev": 4.029}

**N#Cc1cc(CO)on1**

{"bond": "C-C", "radicals_formed": "[C]#N + OCc1c[c]no1", "bond_dissociation_enthalpy_ev": 5.753}
{"bond": "C-C", "radicals_formed": "N#Cc1c[c]on1 + [CH2]O", "bond_dissociation_enthalpy_ev": 4.667}
{"bond": "C-O", "radicals_formed": "[CH2]c1cc(C#N)no1 + hydroxyl radical, [OH]", "bond_dissociation_enthalpy_ev": 3.455}
{"bond": "C-H", "radicals_formed": "N#Cc1[c]c(CO)on1 + hydrogen atom, [H]", "bond_dissociation_enthalpy_ev": 5.375}
{"bond": "C-H", "radicals_formed": "N#Cc1cc([CH]O)on1 + hydrogen atom, [H]", "bond_dissociation_enthalpy_ev": 3.610}
{"bond": "O-H", "radicals_formed": "N#Cc1cc(C[O])on1 + hydrogen atom, [H]", "bond_dissociation_enthalpy_ev": 4.601}

**C=C(C)CC(O)CO**

{"bond": "C-C", "radicals_formed": "C=[C]CC(O)CO + methyl radical, [CH3]", "bond_dissociation_enthalpy_ev": 4.309}
{"bond": "C-C", "radicals_formed": "C=[C]C + [CH2]C(O)CO", "bond_dissociation_enthalpy_ev": 4.333}
{"bond": "C-C", "radicals_formed": "[CH2]C(=C)C + O[CH]CO", "bond_dissociation_enthalpy_ev": 3.220}
{"bond": "C-O", "radicals_formed": "C=C(C)C[CH]CO + hydroxyl radical, [OH]", "bond_dissociation_enthalpy_ev": 4.273}
{"bond": "C-C", "radicals_formed": "C=C(C)C[CH]O + [CH2]O", "bond_dissociation_enthalpy_ev": 3.678}
{"bond": "C-O", "radicals_formed": "[CH2]C(O)CC(=C)C + hydroxyl radical, [OH]", "bond_dissociation_enthalpy_ev": 4.189}
{"bond": "C-H", "radicals_formed": "[CH]=C(C)CC(O)CO + hydrogen atom, [H]", "bond_dissociation_enthalpy_ev": 4.853}
{"bond": "C-H", "radicals_formed": "[CH2]C(=C)CC(O)CO + hydrogen atom, [H]", "bond_dissociation_enthalpy_ev": 3.846}
{"bond": "C-H", "radicals_formed": "C=C(C)[CH]C(O)CO + hydrogen atom, [H]", "bond_dissociation_enthalpy_ev": 3.851}
{"bond": "C-H", "radicals_formed": "C=C(C)C[C](O)CO + hydrogen atom, [H]", "bond_dissociation_enthalpy_ev": 4.095}
{"bond": "O-H", "radicals_formed": "C=C(C)CC([O])CO + hydrogen atom, [H]", "bond_dissociation_enthalpy_ev": 4.652}
{"bond": "C-H", "radicals_formed": "C=C(C)CC(O)[CH]O + hydrogen atom, [H]", "bond_dissociation_enthalpy_ev": 4.207}
{"bond": "O-H", "radicals_formed": "C=C(C)CC(O)C[O] + hydrogen atom, [H]", "bond_dissociation_enthalpy_ev": 4.612}

**COC(=N)CS(C)(=O)=O**

{"bond": "C-O", "radicals_formed": "methyl radical, [CH3] + CS(=O)(=O)CC(=N)[O]", "bond_dissociation_enthalpy_ev": 3.431}
{"bond": "C-O", "radicals_formed": "methoxy radical, C[O] + CS(=O)(=O)C[C]=N", "bond_dissociation_enthalpy_ev": 4.293}
{"bond": "C-C", "radicals_formed": "CO[C]=N + [CH2]S(C)(=O)=O", "bond_dissociation_enthalpy_ev": 4.158}
{"bond": "C-S", "radicals_formed": "[CH2]C(=N)OC + C[S](=O)=O", "bond_dissociation_enthalpy_ev": 2.795}
{"bond": "C-S", "radicals_formed": "COC(=N)C[S](=O)=O + methyl radical, [CH3]", "bond_dissociation_enthalpy_ev": 3.188}
{"bond": "C-H", "radicals_formed": "[CH2]OC(=N)CS(C)(=O)=O + hydrogen atom, [H]", "bond_dissociation_enthalpy_ev": 4.314}
{"bond": "N-H", "radicals_formed": "COC(=[N])CS(C)(=O)=O + hydrogen atom, [H]", "bond_dissociation_enthalpy_ev": 4.339}
{"bond": "C-H", "radicals_formed": "COC(=N)[CH]S(C)(=O)=O + hydrogen atom, [H]", "bond_dissociation_enthalpy_ev": 4.220}
{"bond": "C-H", "radicals_formed": "[CH2]S(=O)(=O)CC(=N)OC + hydrogen atom, [H]", "bond_dissociation_enthalpy_ev": 4.552}